Computed electron affinities of radicals (isolated molecules, 298.15 K, machine-learned potential, ±0.5 kcal/mol):

radical,anion,electron affinity (kcal/mol)
N#C[CH]CC(F)CC=O,N#C[CH-]CC(F)CC=O,46.0
CSCC(C)[CH]C=O,CSCC(C)[CH-]C=O,47.1
N#CCCC(F)[CH]C=O,N#CCCC(F)[CH-]C=O,61.7
N#CC([CH]C=O)CCl,N#CC([CH-]C=O)CCl,65.3